**Isomers, computed (gas phase, 298.15 K)**

C9H11N5 (±0.6 kcal/mol):

isomer: relative enthalpy (kcal/mol)
- CN(c1cnccn1)c1c[nH]cc1N: 0.0
- c1ncc(CCCc2cnn[nH]2)cn1: 7.4
- CCc1nnc2nccnc2c1CN: 10.2

C10H20S3Si (±0.2 kcal/mol):

- C[Si](C)(C)[C@H]1SCS[C@H]2SCCC[C@H]21: 0.0
- C[Si](C)(C)[C@H]1SCS[C@@H]2SCCC[C@@H]21: 3.1
- C[Si](C)(C)[C@H]1SCS[C@H]2SCCC[C@@H]21: 4.0
- C[Si](C)(C)[C@H]1SCS[C@@H]2SCCC[C@H]21: 5.8